# Effects of one substituent, calculated (isolated molecules, 298.15 K, ±2 kJ/mol)

## Hydrolysis of the C(=O)-O bond with O

{"substituent": "carboxy", "molecule": "NCOC(=O)NCC(=O)O", "product": "NCO + O=C(O)CNC(=O)O", "reaction_enthalpy_kj_per_mol": 6.6}
{"substituent": "aminomethyl", "molecule": "NCCNC(=O)OCN", "product": "NCCNC(=O)O + NCO", "reaction_enthalpy_kj_per_mol": 12.6}
{"substituent": "methyl", "molecule": "CCNC(=O)OCN", "product": "CCNC(=O)O + NCO", "reaction_enthalpy_kj_per_mol": 13.0}
{"substituent": "benzyl", "molecule": "NCOC(=O)NCCc1ccccc1", "product": "NCO + O=C(O)NCCc1ccccc1", "reaction_enthalpy_kj_per_mol": 13.6}
{"substituent": "phenyl", "molecule": "NCOC(=O)NCc1ccccc1", "product": "NCO + O=C(O)NCc1ccccc1", "reaction_enthalpy_kj_per_mol": 13.9}
{"substituent": "methoxy", "molecule": "COCNC(=O)OCN", "product": "COCNC(=O)O + NCO", "reaction_enthalpy_kj_per_mol": 14.1}
{"substituent": "ethynyl", "molecule": "C#CCNC(=O)OCN", "product": "C#CCNC(=O)O + NCO", "reaction_enthalpy_kj_per_mol": 14.2}
{"substituent": "methylthio", "molecule": "CSCNC(=O)OCN", "product": "CSCNC(=O)O + NCO", "reaction_enthalpy_kj_per_mol": 14.3}
{"substituent": "hydroxymethyl", "molecule": "NCOC(=O)NCCO", "product": "NCO + O=C(O)NCCO", "reaction_enthalpy_kj_per_mol": 14.6}
{"substituent": "hydroxy", "molecule": "NCOC(=O)NCO", "product": "NCO + O=C(O)NCO", "reaction_enthalpy_kj_per_mol": 14.7}
{"substituent": "acetamido", "molecule": "CC(=O)NCNC(=O)OCN", "product": "CC(=O)NCNC(=O)O + NCO", "reaction_enthalpy_kj_per_mol": 14.7}
{"substituent": "carbamoyl", "molecule": "NCOC(=O)NCC(N)=O", "product": "NC(=O)CNC(=O)O + NCO", "reaction_enthalpy_kj_per_mol": 15.0}
{"substituent": "mercapto", "molecule": "NCOC(=O)NCS", "product": "NCO + O=C(O)NCS", "reaction_enthalpy_kj_per_mol": 15.0}
{"substituent": "formyl", "molecule": "NCOC(=O)NCC=O", "product": "NCO + O=CCNC(=O)O", "reaction_enthalpy_kj_per_mol": 15.3}
{"substituent": "trifluoromethyl", "molecule": "NCOC(=O)NCC(F)(F)F", "product": "NCO + O=C(O)NCC(F)(F)F", "reaction_enthalpy_kj_per_mol": 15.3}
{"substituent": "dimethylamino", "molecule": "CN(C)CNC(=O)OCN", "product": "CN(C)CNC(=O)O + NCO", "reaction_enthalpy_kj_per_mol": 15.4}
{"substituent": "H", "molecule": "CNC(=O)OCN", "product": "CNC(=O)O + NCO", "reaction_enthalpy_kj_per_mol": 15.9}
{"substituent": "cyano", "molecule": "N#CCNC(=O)OCN", "product": "N#CCNC(=O)O + NCO", "reaction_enthalpy_kj_per_mol": 16.2}
{"substituent": "nitro", "molecule": "NCOC(=O)NC[N+](=O)[O-]", "product": "NCO + O=C(O)NC[N+](=O)[O-]", "reaction_enthalpy_kj_per_mol": 17.7}
{"substituent": "isopropyl", "molecule": "CC(C)CNC(=O)OCN", "product": "CC(C)CNC(=O)O + NCO", "reaction_enthalpy_kj_per_mol": 19.9}

## Proton affinity

{"substituent": "nitro", "molecule": "O=[N+]([O-])c1ccnc(Br)c1", "product": "O=[N+]([O-])c1cc[nH+]c(Br)c1", "proton_affinity_kj_per_mol": 856.6}
{"substituent": "cyano", "molecule": "N#Cc1ccnc(Br)c1", "product": "N#Cc1cc[nH+]c(Br)c1", "proton_affinity_kj_per_mol": 860.9}
{"substituent": "trifluoromethyl", "molecule": "FC(F)(F)c1ccnc(Br)c1", "product": "FC(F)(F)c1cc[nH+]c(Br)c1", "proton_affinity_kj_per_mol": 873.6}
{"substituent": "methylsulfonyl", "molecule": "CS(=O)(=O)c1ccnc(Br)c1", "product": "CS(=O)(=O)c1cc[nH+]c(Br)c1", "proton_affinity_kj_per_mol": 876.4}
{"substituent": "formyl", "molecule": "O=Cc1ccnc(Br)c1", "product": "O=Cc1cc[nH+]c(Br)c1", "proton_affinity_kj_per_mol": 883.6}
{"substituent": "carboxy", "molecule": "O=C(O)c1ccnc(Br)c1", "product": "O=C(O)c1cc[nH+]c(Br)c1", "proton_affinity_kj_per_mol": 890.6}
{"substituent": "chloro", "molecule": "Clc1ccnc(Br)c1", "product": "Clc1cc[nH+]c(Br)c1", "proton_affinity_kj_per_mol": 894.6}
{"substituent": "acetyl", "molecule": "CC(=O)c1ccnc(Br)c1", "product": "CC(=O)c1cc[nH+]c(Br)c1", "proton_affinity_kj_per_mol": 896.2}
{"substituent": "bromo", "molecule": "Brc1ccnc(Br)c1", "product": "Brc1cc[nH+]c(Br)c1", "proton_affinity_kj_per_mol": 896.2}
{"substituent": "carbamoyl", "molecule": "NC(=O)c1ccnc(Br)c1", "product": "NC(=O)c1cc[nH+]c(Br)c1", "proton_affinity_kj_per_mol": 896.8}
{"substituent": "methoxycarbonyl", "molecule": "COC(=O)c1ccnc(Br)c1", "product": "COC(=O)c1cc[nH+]c(Br)c1", "proton_affinity_kj_per_mol": 901.3}
{"substituent": "H", "molecule": "2-bromopyridine (Brc1ccccn1)", "product": "Brc1cccc[nH+]1", "proton_affinity_kj_per_mol": 905.9}
{"substituent": "acetoxy", "molecule": "CC(=O)Oc1ccnc(Br)c1", "product": "CC(=O)Oc1cc[nH+]c(Br)c1", "proton_affinity_kj_per_mol": 922.4}
{"substituent": "methyl", "molecule": "Cc1ccnc(Br)c1", "product": "Cc1cc[nH+]c(Br)c1", "proton_affinity_kj_per_mol": 923.0}
{"substituent": "vinyl", "molecule": "C=Cc1ccnc(Br)c1", "product": "C=Cc1cc[nH+]c(Br)c1", "proton_affinity_kj_per_mol": 923.9}
{"substituent": "hydroxymethyl", "molecule": "OCc1ccnc(Br)c1", "product": "OCc1cc[nH+]c(Br)c1", "proton_affinity_kj_per_mol": 927.3}
{"substituent": "isopropyl", "molecule": "CC(C)c1ccnc(Br)c1", "product": "CC(C)c1cc[nH+]c(Br)c1", "proton_affinity_kj_per_mol": 929.6}
{"substituent": "phenyl", "molecule": "Brc1cc(-c2ccccc2)ccn1", "product": "Brc1cc(-c2ccccc2)cc[nH+]1", "proton_affinity_kj_per_mol": 932.6}
{"substituent": "methylthio", "molecule": "CSc1ccnc(Br)c1", "product": "CSc1cc[nH+]c(Br)c1", "proton_affinity_kj_per_mol": 934.2}
{"substituent": "methoxy", "molecule": "COc1ccnc(Br)c1", "product": "COc1cc[nH+]c(Br)c1", "proton_affinity_kj_per_mol": 936.4}